## Enthalpies of homolysis of CCc1ccccc1CC, computed (gas phase, 298.15 K, from a machine-learned potential, ±2 kJ/mol)

{"bond": "C-C", "radicals_formed": "[CH3] + [CH2]c1ccccc1CC", "enthalpy_of_homolysis_kj_per_mol": 323}
{"bond": "C-C", "radicals_formed": "[CH2]C + CCc1[c]cccc1", "enthalpy_of_homolysis_kj_per_mol": 423}
{"bond": "C-H", "radicals_formed": "[CH2]Cc1ccccc1CC + [H]", "enthalpy_of_homolysis_kj_per_mol": 424}
{"bond": "C-H", "radicals_formed": "C[CH]c1ccccc1CC + [H]", "enthalpy_of_homolysis_kj_per_mol": 366}
{"bond": "C-H", "radicals_formed": "CCc1[c]cccc1CC + [H]", "enthalpy_of_homolysis_kj_per_mol": 469}
{"bond": "C-H", "radicals_formed": "CCc1c[c]ccc1CC + [H]", "enthalpy_of_homolysis_kj_per_mol": 471}